**Calculated bond dissociation enthalpies (gas phase, 298.15 K, some bonds left out, ±2 kJ/mol)**

N#CCC(=C=O)C=O

bond: radicals formed | bond dissociation enthalpy (kJ/mol)
C-C: [C]#N + [CH2]C(=C=O)C=O | 454.7
C-C: [CH2]C#N + O=C=[C]C=O | 365.3
C-C: N#CC[C]=C=O + formyl radical ([CH]=O) | 385.2
C-H: N#C[CH]C(=C=O)C=O + hydrogen atom ([H]) | 358.9
C-H: N#CCC([C]=O)=C=O + hydrogen atom ([H]) | 377.6

CC(=O)N1CCC([N+](=O)[O-])CC1

C-C: methyl radical ([CH3]) + O=[C]N1CCC([N+](=O)[O-])CC1 | 362.4
C-N: acetyl radical (C[C]=O) + O=[N+]([O-])C1CC[N]CC1 | 382.6
C-H: [CH2]C(=O)N1CCC([N+](=O)[O-])CC1 + hydrogen atom ([H]) | 414.3
C-H: CC(=O)N1[CH]CC([N+](=O)[O-])CC1 + hydrogen atom ([H]) | 392.8
C-H: CC(=O)N1C[CH]C([N+](=O)[O-])CC1 + hydrogen atom ([H]) | 422.3
C-H: CC(=O)N1CC[C]([N+](=O)[O-])CC1 + hydrogen atom ([H]) | 394.2
C-N: CC(=O)N1CC[CH]CC1 + O=[N+][O-] | 257.4

CNc1cccc(CN(C(N)=O)c2nc(C)sc2N)c1

C-N: methyl radical ([CH3]) + Cc1nc(N(Cc2cccc([NH])c2)C(N)=O)c(N)s1 | 304.7
C-N: C[NH] + Cc1nc(N(Cc2c[c]ccc2)C(N)=O)c(N)s1 | 424.9
C-C: CNc1c[c]ccc1 + [CH2]N(C(N)=O)c1nc(C)sc1N | 417.4
C-N: [CH2]c1cccc(NC)c1 + Cc1nc([N]C(N)=O)c(N)s1 | 235.8
C-N: CNc1cccc(C[N]c2nc(C)sc2N)c1 + N[C]=O | 319.0
C-N: CNc1cccc(CN([C]=O)c2nc(C)sc2N)c1 + amino radical ([NH2]) | 411.8
C-N: CNc1cccc(C[N]C(N)=O)c1 + Cc1n[c]c(N)s1 | 459.8
C-C: CNc1cccc(CN(C(N)=O)c2n[c]sc2N)c1 + methyl radical ([CH3]) | 431.6
C-N: CNc1cccc(CN(C(N)=O)c2[c]sc(C)n2)c1 + amino radical ([NH2]) | 444.6
C-H: [CH2]Nc1cccc(CN(C(N)=O)c2nc(C)sc2N)c1 + hydrogen atom ([H]) | 383.6
N-H: C[N]c1cccc(CN(C(N)=O)c2nc(C)sc2N)c1 + hydrogen atom ([H]) | 373.8
C-H: CNc1[c]ccc(CN(C(N)=O)c2nc(C)sc2N)c1 + hydrogen atom ([H]) | 472.7
C-H: CNc1c[c]cc(CN(C(N)=O)c2nc(C)sc2N)c1 + hydrogen atom ([H]) | 469.5
C-H: CNc1cc[c]c(CN(C(N)=O)c2nc(C)sc2N)c1 + hydrogen atom ([H]) | 475.7
C-H: CNc1cccc([CH]N(C(N)=O)c2nc(C)sc2N)c1 + hydrogen atom ([H]) | 364.5
C-H: [CH2]c1nc(N(Cc2cccc(NC)c2)C(N)=O)c(N)s1 + hydrogen atom ([H]) | 355.6
N-H: CNc1cccc(CN(C(N)=O)c2nc(C)sc2[NH])c1 + hydrogen atom ([H]) | 344.5
C-H: CNc1[c]c(CN(C(N)=O)c2nc(C)sc2N)ccc1 + hydrogen atom ([H]) | 477.9

CNC(=O)COc1ccccc1

C-N: methyl radical ([CH3]) + [NH]C(=O)COc1ccccc1 | 412.0
C-N: C[NH] + O=[C]COc1ccccc1 | 417.7
C-C: CN[C]=O + [CH2]Oc1ccccc1 | 360.3
C-O: [CH2]C(=O)NC + phenoxy radical ([O]c1ccccc1) | 267.1
C-O: CNC(=O)C[O] + phenyl radical ([c]1ccccc1) | 422.0
C-H: [CH2]NC(=O)COc1ccccc1 + hydrogen atom ([H]) | 392.1
N-H: C[N]C(=O)COc1ccccc1 + hydrogen atom ([H]) | 458.6
C-H: CNC(=O)[CH]Oc1ccccc1 + hydrogen atom ([H]) | 381.2
C-H: CNC(=O)COc1[c]cccc1 + hydrogen atom ([H]) | 473.2
C-H: CNC(=O)COc1c[c]ccc1 + hydrogen atom ([H]) | 471.5
C-H: CNC(=O)COc1cc[c]cc1 + hydrogen atom ([H]) | 476.0

N#CC1CCN(Cc2ccccc2)CC1

C-C: [C]#N + [CH]1CCN(Cc2ccccc2)CC1 | 504.1
C-N: N#CC1CC[N]CC1 + benzyl radical ([CH2]c1ccccc1) | 294.4
C-C: [CH2]N1CCC(C#N)CC1 + phenyl radical ([c]1ccccc1) | 401.1
C-H: N#C[C]1CCN(Cc2ccccc2)CC1 + hydrogen atom ([H]) | 379.6
C-H: N#CC1[CH]CN(Cc2ccccc2)CC1 + hydrogen atom ([H]) | 425.5
C-H: N#CC1C[CH]N(Cc2ccccc2)CC1 + hydrogen atom ([H]) | 385.2
C-H: N#CC1CCN([CH]c2ccccc2)CC1 + hydrogen atom ([H]) | 355.8
C-H: N#CC1CCN(Cc2[c]cccc2)CC1 + hydrogen atom ([H]) | 471.5
C-H: N#CC1CCN(Cc2c[c]ccc2)CC1 + hydrogen atom ([H]) | 470.5
C-H: N#CC1CCN(Cc2cc[c]cc2)CC1 + hydrogen atom ([H]) | 472.1

CC#CC=CC=NC

C-C: methyl radical ([CH3]) + [C]#CC=CC=NC | 515.3
C-C: [C]#CC + [CH]=CC=NC | 581.8
C-C: [CH]=CC#CC + [CH]=NC | 447.7
C-N: CC#CC=CC=[N] + methyl radical ([CH3]) | 317.1
C-H: [CH2]C#CC=CC=NC + hydrogen atom ([H]) | 362.0
C-H: CC#C[C]=CC=NC + hydrogen atom ([H]) | 423.3
C-H: CC#CC=[C]C=NC + hydrogen atom ([H]) | 456.7
C-H: CC#CC=C[C]=NC + hydrogen atom ([H]) | 386.9
C-H: [CH2]N=CC=CC#CC + hydrogen atom ([H]) | 339.2